Isomers, calculated (gas phase, 298.15 K)

C20H31FN2 (±0.014 eV)

| isomer | enthalpy above the lowest of these (eV) |
| --- | --- |
| CC(C)[C@@H]1C[C@]2(C[C@H](Cc3ccncc3)N(C)C)C[C@@H]2C[C@H]1F | 0.044 |
| CC(C)[C@@H]1C[C@@]2(C[C@H](Cc3ccncc3)N(C)C)C[C@H]2C[C@@H]1F | 0.000 |

C8H16N2O (±0.009 eV)

| isomer | enthalpy above the lowest of these (eV) |
| --- | --- |
| C=C[C@@H](N/C=C/N(C)C)OC | 0.047 |
| C=C[C@@H](N/C=C\N(C)C)OC | 0.000 |

C5H12FNOS (±0.008 eV)

| isomer | enthalpy above the lowest of these (eV) |
| --- | --- |
| C[S@@](=O)C[C@H](CN)CF | 0.037 |
| C[S@@](=O)C[C@@H](CN)CF | 0.000 |

C14H16O3 (±0.012 eV)

| isomer | enthalpy above the lowest of these (eV) |
| --- | --- |
| C=C[C@@H](CC(=O)O)OC/C=C\c1ccccc1 | 0.022 |
| C=C[C@@H](CC(=O)O)OC/C=C/c1ccccc1 | 0.000 |

C6H5F2NO3 (±0.02 eV)

| isomer | enthalpy above the lowest of these (eV) |
| --- | --- |
| CC(=O)Oc1cc(C(F)F)on1 | 2.217 |
| CC(=O)Oc1cc(C(F)F)no1 | 2.096 |
| O=C(O)N(c1ccco1)C(F)F | 0.744 |
| O=C[C@@H]1C(=O)NC(=O)[C@H]1C(F)F | 0.000 |

C4H10ClP (±0.013 eV)

| isomer | enthalpy above the lowest of these (eV) |
| --- | --- |
| CCC[P@@H]CCl | 0.405 |
| CP(C)CCCl | 0.087 |
| C[C@@H](Cl)P(C)C | 0.000 |

C5H8O2S (±0.008 eV)

| isomer | enthalpy above the lowest of these (eV) |
| --- | --- |
| C[S@@](=O)C1=C[C@H](O)C1 | 0.002 |
| C[S@@](=O)C1=C[C@@H](O)C1 | 0.000 |

C5H12N2O (±0.008 eV)

| isomer | enthalpy above the lowest of these (eV) |
| --- | --- |
| CN(C)[C@@H]1O[C@@H]1CN | 0.055 |
| CN(C)[C@@H]1O[C@H]1CN | 0.000 |